Molecules in contact (computed, gas phase, best geometry found, against the relaxed molecules far apart, machine-learned potential, ±0.4 kJ/mol)

pair	binding energy (kJ/mol)	closest contact
NC[C@@H]1CCN1 with acetamide, CC(N)=O	40.2	N···H 2.00 Å
SCC1CC1 with benzene, c1ccccc1	17.2	H···H 2.69 Å
O=C(F)CO with toluene, Cc1ccccc1	23.6	H···C 2.72 Å
acetaldehyde, CC=O with acetonitrile, CC#N	22.9	O···H 2.40 Å